Computed enthalpies of homolysis of NC(=O)CC(O)=Cc1ccc(N)cc1 (isolated molecules, 298.15 K, machine-learned potential, ±0.03 eV)

{"bond": "C-C", "radicals_formed": "N[C]=O + [CH2]C(O)=Cc1ccc(N)cc1", "enthalpy_of_homolysis_ev": 3.147}
{"bond": "C-H", "radicals_formed": "NC(=O)[CH]C(O)=Cc1ccc(N)cc1 + [H]", "enthalpy_of_homolysis_ev": 3.149}
{"bond": "O-H", "radicals_formed": "NC(=O)CC([O])=Cc1ccc(N)cc1 + [H]", "enthalpy_of_homolysis_ev": 3.214}
{"bond": "N-H", "radicals_formed": "[NH]c1ccc(C=C(O)CC(N)=O)cc1 + [H]", "enthalpy_of_homolysis_ev": 3.790}
{"bond": "C-C", "radicals_formed": "[CH2]C(N)=O + Nc1ccc(C=[C]O)cc1", "enthalpy_of_homolysis_ev": 4.408}
{"bond": "C-N", "radicals_formed": "[NH2] + Nc1ccc(C=C(O)C[C]=O)cc1", "enthalpy_of_homolysis_ev": 4.410}
{"bond": "C-N", "radicals_formed": "NC(=O)CC(O)=Cc1cc[c]cc1 + [NH2]", "enthalpy_of_homolysis_ev": 4.508}
{"bond": "C-H", "radicals_formed": "NC(=O)CC(O)=[C]c1ccc(N)cc1 + [H]", "enthalpy_of_homolysis_ev": 4.628}
{"bond": "C-O", "radicals_formed": "NC(=O)C[C]=Cc1ccc(N)cc1 + [OH]", "enthalpy_of_homolysis_ev": 4.804}
{"bond": "C-H", "radicals_formed": "NC(=O)CC(O)=Cc1[c]cc(N)cc1 + [H]", "enthalpy_of_homolysis_ev": 4.870}
{"bond": "C-H", "radicals_formed": "NC(=O)CC(O)=Cc1c[c]c(N)cc1 + [H]", "enthalpy_of_homolysis_ev": 4.892}
{"bond": "N-H", "radicals_formed": "[NH]C(=O)CC(O)=Cc1ccc(N)cc1 + [H]", "enthalpy_of_homolysis_ev": 4.960}
{"bond": "C-C", "radicals_formed": "[CH]=C(O)CC(N)=O + Nc1cc[c]cc1", "enthalpy_of_homolysis_ev": 5.258}